Enthalpies of isomers of C7H12FNS (calculated, gas phase, 298.15 K, ±0.8 kJ/mol):

| isomer | relative enthalpy (kJ/mol) |
| --- | --- |
| F[C@@H]1SC[C@H]2CCNC[C@@H]21 | 0.0 |
| F[C@@H]1SC[C@H]2CCNC[C@H]21 | 2.2 |
| F[C@@H]1SC[C@@H]2CCNC[C@@H]21 | 3.1 |
| F[C@@H]1SC[C@@H]2CCNC[C@H]21 | 4.8 |